# Bonds broken and formed (calculated, isolated molecules, 298.15 K, bond dissociation enthalpies in kcal/mol, ±0.5 kcal/mol)

COc1cocc1C(C)C + chlorine, ClCl → COc1cocc1C(C)CCl + hydrogen chloride, Cl
Broken: C-H in COc1cocc1C(C)C 102.7, Cl-Cl in chlorine, ClCl 57.8
Formed: C-Cl in COc1cocc1C(C)CCl 86.3, H-Cl in hydrogen chloride, Cl 103.0
ΔH = 160.5 - 189.3 = -28.8 kcal/mol